One bond to hydrogen stretched or pressed, computed positions (bohr) and forces (hartree/bohr, ±0.00018). Atoms in the order of the SMILES, hydrogens last

molecule               bond    relaxed length (bohr)  length (bohr)  force on H, away from its neighbour (hartree/bohr)  energy above the relaxed shape (hartree)
CO/C=C\CC1CCC1         C8–H20  2.059                  2.677          -0.0857                                             0.0361
N#C[C@](O)(CCCl)C1CC1  C6–H15  2.052                  2.256          -0.0515                                             0.0058
C=CCCC(=C=O)C(C)=O     C4–H16  2.057                  1.892          0.0732                                              0.0056

CO/C=C\CC1CCC1

23
positions, forces
C 6.004 -2.650 2.429 -0.0002 0.0003 0.0003
O 3.726 -1.391 1.811 0.0000 -0.0006 0.0003
C 4.065 0.686 0.327 -0.0010 0.0008 -0.0001
C 2.242 2.385 -0.045 0.0010 -0.0001 -0.0006
C -0.352 2.224 1.067 -0.0003 -0.0001 0.0006
C -2.315 1.530 -0.907 0.0001 0.0004 0.0001
C -5.018 0.852 -0.028 -0.0018 0.0028 -0.0063
C -5.071 -1.217 -2.086 -0.0258 0.0257 -0.0582
C -2.155 -1.112 -2.142 -0.0024 0.0035 -0.0050
H 5.492 -4.288 3.552 0.0000 0.0000 -0.0001
H 7.247 -1.427 3.530 0.0000 -0.0001 0.0000
H 6.989 -3.269 0.727 0.0001 -0.0001 -0.0002
H 5.904 0.846 -0.560 0.0005 0.0002 -0.0002
H 2.675 3.925 -1.320 -0.0001 -0.0002 0.0003
H -0.369 0.800 2.557 0.0001 -0.0001 0.0002
H -0.860 4.030 1.934 0.0000 -0.0001 -0.0002
H -2.398 2.982 -2.374 -0.0002 -0.0005 0.0000
H -6.459 2.318 -0.085 0.0006 -0.0002 0.0005
H -4.972 0.023 1.857 -0.0003 -0.0016 0.0003
H -6.120 -0.287 -4.367 0.0332 -0.0302 0.0730
H -5.964 -3.009 -1.623 -0.0028 0.0017 -0.0055
H -1.210 -1.274 -3.958 0.0004 -0.0002 0.0003
H -1.321 -2.462 -0.827 -0.0010 -0.0012 0.0006

N#C[C@](O)(CCCl)C1CC1

20
positions, forces
N 4.571 1.662 -1.213 0.0003 0.0000 0.0001
C 2.604 0.732 -1.002 -0.0003 0.0001 0.0000
C 0.087 -0.477 -0.705 0.0003 -0.0001 -0.0004
O -0.126 -2.507 -2.443 -0.0002 0.0001 0.0002
C -1.976 1.424 -1.390 0.0016 0.0007 -0.0004
C -1.807 2.299 -4.110 0.0403 0.0226 -0.0088
Cl -4.246 4.541 -4.740 0.0010 -0.0005 0.0001
C -0.237 -1.403 1.975 -0.0002 -0.0003 0.0001
C 1.939 -2.560 3.393 -0.0001 0.0004 -0.0004
C 0.897 -0.036 4.179 -0.0002 0.0001 0.0006
H 0.915 -3.867 -1.837 0.0001 0.0000 -0.0001
H -3.789 0.501 -1.067 0.0000 0.0001 -0.0004
H -1.839 3.036 -0.118 0.0000 0.0002 0.0002
H -2.062 0.741 -5.416 0.0016 0.0010 -0.0005
H 0.156 3.325 -4.539 -0.0444 -0.0241 0.0099
H -2.074 -2.254 2.256 0.0000 0.0001 0.0000
H 1.548 -4.182 4.560 -0.0002 -0.0003 0.0004
H 3.774 -2.549 2.498 0.0001 0.0000 -0.0001
H 2.055 1.600 3.793 0.0001 -0.0001 -0.0001
H -0.214 0.067 5.886 0.0002 0.0000 -0.0003

C=CCCC(=C=O)C(C)=O

20
positions, forces
C -3.427 -3.369 1.498 0.0005 -0.0002 0.0005
C -1.473 -2.729 2.953 -0.0009 0.0006 -0.0003
C -0.665 -0.070 3.462 -0.0002 -0.0016 -0.0002
C 1.883 0.541 2.220 -0.0208 -0.0632 -0.0193
C 1.712 0.563 -0.627 -0.0001 -0.0010 -0.0008
C 2.330 -1.452 -1.974 -0.0002 0.0001 -0.0003
O 2.895 -3.199 -3.162 0.0001 -0.0002 -0.0001
C 0.667 2.781 -1.934 0.0000 0.0001 0.0005
C 0.451 2.695 -4.775 0.0003 0.0002 0.0002
O 0.007 4.616 -0.715 0.0001 -0.0004 -0.0001
H -4.603 -1.938 0.629 -0.0002 0.0001 -0.0001
H -3.909 -5.323 1.155 0.0000 0.0001 0.0000
H -0.332 -4.210 3.796 0.0003 -0.0003 0.0001
H -0.477 0.227 5.495 0.0000 0.0001 0.0002
H -2.081 1.256 2.769 0.0000 0.0001 -0.0001
H 2.450 2.267 2.749 0.0217 0.0668 0.0207
H 3.310 -0.810 2.841 -0.0003 -0.0011 -0.0005
H 2.315 2.472 -5.625 -0.0002 -0.0001 0.0000
H -0.707 1.095 -5.360 0.0000 -0.0001 -0.0001
H -0.400 4.439 -5.435 0.0000 0.0001 -0.0001